**Proton affinities of SCC=Cc1cccs1 (computed, gas phase, 298.15 K, ±2 kJ/mol)**

| ion formed | atom | proton affinity (kJ/mol) |
| --- | --- | --- |
| [SH2+]CC=Cc1cccs1 | S | 807 |